# Calculated vibrations (isolated molecules, harmonic)

## Cl[C@@H]1CO[C@@H]2[C@H]3CCCC[C@H]3CCN[C@@H]2C1, C13H22ClNO

Frequencies (harmonic, cm-1): 45, 76, 117, 133, 179, 205, 230, 245, 279, 299, 316, 348, 362, 374, 384, 424, 443, 484, 488, 562, 596, 614, 652, 669, 746, 776, 819, 834, 847, 856, 864, 885, 912, 914, 926, 952, 968, 994, 1006, 1021, 1050, 1065, 1072, 1087, 1102, 1106, 1119, 1129, 1152, 1165, 1180, 1197, 1215, 1244, 1251, 1270, 1272, 1277, 1296, 1301, 1318, 1329, 1338, 1348, 1351, 1365, 1368, 1378, 1381, 1385, 1386, 1390, 1401, 1408, 1415, 1422, 1429, 1468, 1477, 1490, 1492, 1493, 1494, 1496, 1508, 1514, 2946, 2967, 2975, 3004, 3016, 3018, 3021, 3023, 3024, 3028, 3044, 3047, 3051, 3068, 3071, 3072, 3074, 3081, 3096, 3115, 3121, 3531
Zero-point energy: 215.3 kcal/mol
Entropy at 298.15 K (vibrations below 60 cm^-1 counted as 60): 482.2 J/(mol K)
Rotational constants (GHz): 0.879, 0.337, 0.285

## Cl[C@@H]1CO[C@@H]2C[C@@H](OC[C@H]3CNc4cnccc43)N[C@@H]2C1, C15H20ClN3O2

Frequencies (harmonic, cm-1): 21, 29, 44, 66, 74, 93, 129, 149, 187, 207, 217, 245, 260, 299, 304, 340, 365, 393, 407, 438, 445, 500, 503, 520, 552, 576, 598, 609, 660, 714, 753, 767, 774, 795, 802, 817, 834, 843, 874, 890, 915, 918, 923, 942, 961, 964, 986, 997, 1000, 1025, 1050, 1058, 1070, 1081, 1100, 1117, 1120, 1135, 1143, 1146, 1173, 1177, 1207, 1214, 1219, 1231, 1242, 1260, 1268, 1279, 1286, 1294, 1302, 1322, 1326, 1337, 1346, 1350, 1356, 1357, 1363, 1378, 1386, 1395, 1408, 1419, 1427, 1464, 1475, 1479, 1491, 1507, 1508, 1515, 1532, 1626, 1648, 2997, 3010, 3014, 3022, 3029, 3045, 3066, 3074, 3078, 3088, 3091, 3098, 3119, 3123, 3140, 3163, 3172, 3193, 3505, 3603
Zero-point energy: 217.2 kcal/mol
Entropy at 298.15 K (vibrations below 60 cm^-1 counted as 60): 567.8 J/(mol K)
Rotational constants (GHz): 0.466, 0.217, 0.175

## Cl[C@@H]1CO[C@@H]2C[C@@H](OC[C@H]3CNc4cnccc43)N[C@H]2C1, C15H20ClN3O2

Frequencies (harmonic, cm-1): 13, 18, 38, 61, 78, 93, 129, 164, 184, 208, 234, 270, 284, 305, 334, 368, 378, 396, 420, 450, 463, 487, 537, 545, 554, 558, 587, 603, 625, 636, 656, 757, 765, 770, 829, 837, 851, 868, 882, 889, 895, 912, 919, 928, 959, 966, 980, 998, 1026, 1030, 1039, 1055, 1072, 1095, 1107, 1125, 1131, 1148, 1155, 1168, 1172, 1179, 1195, 1206, 1212, 1232, 1243, 1254, 1264, 1279, 1283, 1292, 1297, 1303, 1324, 1332, 1346, 1355, 1358, 1360, 1371, 1393, 1401, 1420, 1425, 1429, 1438, 1459, 1474, 1486, 1493, 1496, 1513, 1520, 1532, 1628, 1651, 2971, 2977, 2988, 3006, 3013, 3017, 3038, 3052, 3072, 3092, 3101, 3103, 3118, 3131, 3150, 3166, 3175, 3193, 3578, 3600
Zero-point energy: 217.3 kcal/mol
Entropy at 298.15 K (vibrations below 60 cm^-1 counted as 60): 566.9 J/(mol K)
Rotational constants (GHz): 0.754, 0.109, 0.105

## Cl[C@@H]1CO[C@H]2C[C@@H](OC[C@H]3CNc4cnccc43)N[C@@H]2C1, C15H20ClN3O2

Frequencies (harmonic, cm-1): 19, 32, 52, 66, 79, 101, 124, 158, 190, 220, 243, 252, 266, 306, 314, 357, 390, 399, 410, 430, 447, 468, 483, 531, 542, 558, 568, 607, 617, 649, 700, 736, 773, 794, 810, 838, 842, 858, 879, 883, 909, 912, 926, 942, 966, 969, 982, 1005, 1018, 1034, 1048, 1057, 1074, 1090, 1109, 1124, 1130, 1140, 1157, 1165, 1174, 1175, 1200, 1208, 1219, 1226, 1246, 1250, 1266, 1271, 1282, 1302, 1304, 1311, 1318, 1336, 1346, 1350, 1365, 1373, 1376, 1381, 1394, 1411, 1417, 1420, 1430, 1458, 1468, 1491, 1496, 1505, 1513, 1517, 1529, 1624, 1644, 2980, 2994, 2997, 3005, 3039, 3048, 3053, 3054, 3074, 3086, 3095, 3110, 3111, 3132, 3143, 3166, 3169, 3183, 3545, 3590
Zero-point energy: 217.2 kcal/mol
Entropy at 298.15 K (vibrations below 60 cm^-1 counted as 60): 564.7 J/(mol K)
Rotational constants (GHz): 0.464, 0.225, 0.184

## Cl[C@@H]1COCC[C@@H]1CO[C@@H]1CC[C@H]2COCC[C@@H]2CCN1, C16H28ClNO3

Frequencies (harmonic, cm-1): 12, 18, 29, 67, 87, 97, 122, 133, 161, 177, 181, 200, 225, 244, 273, 291, 300, 325, 354, 361, 368, 403, 428, 432, 459, 473, 489, 510, 529, 561, 566, 617, 628, 646, 727, 746, 781, 828, 848, 852, 872, 874, 895, 907, 930, 935, 957, 969, 986, 995, 1002, 1023, 1031, 1035, 1054, 1070, 1086, 1088, 1094, 1114, 1126, 1140, 1144, 1151, 1162, 1174, 1190, 1195, 1205, 1208, 1222, 1240, 1243, 1247, 1258, 1278, 1278, 1282, 1306, 1309, 1312, 1329, 1330, 1333, 1342, 1345, 1350, 1351, 1369, 1370, 1380, 1386, 1390, 1392, 1404, 1409, 1411, 1415, 1424, 1426, 1436, 1474, 1484, 1485, 1490, 1493, 1496, 1500, 1506, 1508, 1509, 1510, 1527, 2956, 2966, 2970, 2976, 2977, 2987, 2993, 3004, 3004, 3013, 3020, 3025, 3044, 3048, 3049, 3061, 3063, 3075, 3078, 3086, 3093, 3096, 3102, 3104, 3106, 3115, 3122, 3530
Zero-point energy: 275.0 kcal/mol
Entropy at 298.15 K (vibrations below 60 cm^-1 counted as 60): 603.0 J/(mol K)
Rotational constants (GHz): 0.750, 0.100, 0.095

## Cl[C@@H]1COCC[C@@H]1CO[C@H]1CC[C@@H]2COCC[C@H]2CCN1, C16H28ClNO3

Frequencies (harmonic, cm-1): 18, 22, 46, 59, 73, 89, 123, 151, 168, 183, 192, 216, 234, 243, 261, 286, 300, 317, 330, 369, 397, 404, 436, 440, 472, 495, 497, 530, 548, 559, 580, 640, 657, 682, 714, 744, 755, 791, 827, 842, 858, 875, 895, 905, 931, 933, 954, 956, 965, 979, 999, 1006, 1022, 1049, 1057, 1065, 1067, 1092, 1112, 1118, 1131, 1141, 1143, 1145, 1165, 1169, 1188, 1195, 1197, 1226, 1227, 1238, 1252, 1262, 1268, 1272, 1282, 1288, 1299, 1301, 1309, 1325, 1330, 1332, 1340, 1348, 1355, 1378, 1379, 1388, 1393, 1398, 1400, 1402, 1407, 1409, 1413, 1424, 1425, 1433, 1444, 1479, 1484, 1485, 1491, 1492, 1494, 1500, 1509, 1520, 1521, 1524, 1529, 2970, 2976, 2978, 2991, 3003, 3004, 3006, 3010, 3026, 3032, 3034, 3037, 3043, 3044, 3045, 3049, 3059, 3063, 3074, 3083, 3087, 3090, 3094, 3101, 3112, 3116, 3125, 3574
Zero-point energy: 275.6 kcal/mol
Entropy at 298.15 K (vibrations below 60 cm^-1 counted as 60): 600.5 J/(mol K)
Rotational constants (GHz): 0.557, 0.146, 0.137